# Enthalpies of isomers (calculated, isolated molecules, 298.15 K, machine-learned potential, ±1.1 kJ/mol)

## C11H13NO

isomer: relative enthalpy (kJ/mol)
- N#C[C@H]1CC[C@H](c2ccco2)CC1: 0.0
- N#C[C@H]1CC[C@@H](c2ccco2)CC1: 0.9

## C10H16O2

- C=C[C@@H](CC)OC/C=C\C(C)=O: 8.0
- C=C[C@@H](CC)OC/C=C/C(C)=O: 0.0

## C17H22O2S

- CS(=O)(=O)c1ccccc1/C=C\[C@@]12CCCC[C@H]1CC2: 49.5
- CS(=O)(=O)c1ccccc1/C=C/[C@@]12CCCC[C@H]1CC2: 36.0
- CS(=O)(=O)c1ccccc1/C=C/[C@@]12CCCC[C@@H]1CC2: 0.0
- CS(=O)(=O)c1ccccc1/C=C\[C@@]12CCCC[C@@H]1CC2: 16.6

## C14H16ClF3N2O2

- O=[N+]([O-])[C@@]1(CCc2ccc(Cl)nc2)CCCC[C@H]1C(F)(F)F: 13.3
- O=[N+]([O-])[C@@]1(CCc2ccc(Cl)nc2)CCCC[C@@H]1C(F)(F)F: 0.0

## C13H21N5O4S2

- NS(=O)(=O)[C@@H](Cc1nnco1)CN1CS[C@@H]2NCO[C@@]23CCC[C@H]13: 0.0
- NS(=O)(=O)[C@@H](Cc1nnco1)CN1CS[C@H]2NCO[C@]23CCC[C@@H]13: 1.7
- NS(=O)(=O)[C@@H](Cc1nnco1)CN1CS[C@@H]2NCO[C@]23CCC[C@H]13: 15.9

## C7H13NO3S

- CC(C)[C@@H]1NC(=O)[C@@H]1S(C)(=O)=O: 11.5
- CC(C)[C@@H]1NC(=O)[C@H]1S(C)(=O)=O: 0.0